Calculated forces (eV/Å, ±0.009) and positions (Å), distorted molecules. Atoms in the order of the SMILES, hydrogens last

CC[C@@H]1NC(=O)[C@H]1c1ccc(C(F)(F)F)cc1

Energy above the relaxed shape: 0.442 eV

C1: force (0.001, -0.042, 0.042); at (1.312, 3.146, 0.460)
C2: force (0.015, 0.043, -0.044); at (2.003, 2.547, -0.756)
C3: force (-0.043, 0.012, 0.027); at (1.800, 1.050, -0.836)
N4: force (-0.490, -0.363, -0.329); at (2.305, 0.415, -2.059)
C5: force (-1.277, -3.161, -4.239); at (1.108, -0.103, -2.456)
O6: force (1.803, 3.735, 4.900); at (0.746, -0.873, -3.468)
C7: force (-0.012, -0.161, -0.260); at (0.387, 0.556, -1.259)
C8: force (-0.048, -0.080, 0.025); at (-0.380, -0.364, -0.356)
C9: force (-0.007, 0.016, 0.015); at (-0.342, -0.217, 1.030)
C10: force (0.012, 0.011, -0.010); at (-1.083, -1.056, 1.853)
C11: force (0.016, 0.025, 0.008); at (-1.870, -2.053, 1.289)
C12: force (-0.004, -0.014, 0.004); at (-2.710, -2.921, 2.176)
F13: force (-0.002, 0.002, -0.004); at (-2.115, -3.158, 3.351)
F14: force (0.002, -0.001, 0.002); at (-3.892, -2.349, 2.451)
F15: force (0.004, 0.003, 0.003); at (-2.974, -4.106, 1.617)
C16: force (-0.016, -0.019, 0.008); at (-1.917, -2.211, -0.092)
C17: force (0.014, 0.023, -0.060); at (-1.173, -1.371, -0.909)
H18: force (0.004, 0.008, -0.002); at (0.239, 2.952, 0.437)
H19: force (0.003, 0.003, -0.011); at (1.455, 4.223, 0.503)
H20: force (-0.009, 0.010, -0.022); at (1.708, 2.722, 1.385)
H21: force (0.008, -0.008, 0.007); at (1.619, 2.998, -1.674)
H22: force (-0.012, -0.014, -0.001); at (3.074, 2.763, -0.720)
H23: force (0.003, -0.021, -0.025); at (2.163, 0.555, 0.067)
H24: force (-0.015, -0.018, -0.041); at (3.235, 0.281, -2.421)
H25: force (0.014, -0.007, -0.004); at (-0.242, 1.383, -1.595)
H26: force (0.007, 0.004, 0.007); at (0.266, 0.558, 1.476)
H27: force (-0.007, -0.003, -0.006); at (-1.042, -0.939, 2.926)
H28: force (0.014, 0.012, 0.002); at (-2.523, -2.993, -0.525)
H29: force (0.023, 0.006, 0.005); at (-1.190, -1.501, -1.983)

COCC[C@@H](Cl)C#N

Energy above the relaxed shape: 0.157 eV

C1: force (0.632, 0.423, -1.950); at (-2.029, -0.364, -1.304)
O2: force (0.129, 0.405, -0.115); at (-0.873, -0.711, -0.579)
C3: force (-0.146, -0.493, -0.151); at (0.183, 0.221, -0.826)
C4: force (1.294, 0.808, -1.295); at (1.336, -0.206, 0.069)
C5: force (-0.554, 0.038, 1.071); at (0.971, -0.259, 1.511)
Cl6: force (0.252, -0.262, 0.044); at (2.349, -0.760, 2.516)
C7: force (-0.682, 1.131, -0.224); at (0.516, 1.031, 2.041)
N8: force (0.503, -1.063, -0.145); at (0.088, 2.079, 2.324)
H9: force (0.053, -0.326, 0.187); at (-2.374, 0.661, -1.092)
H10: force (-0.275, 0.120, 1.093); at (-1.792, -0.402, -2.417)
H11: force (-0.218, -0.238, 0.434); at (-2.806, -1.087, -1.144)
H12: force (-0.428, 0.041, 0.870); at (0.519, 0.191, -1.900)
H13: force (0.242, -0.242, -0.141); at (-0.175, 1.236, -0.577)
H14: force (-0.263, 0.271, 0.122); at (1.722, -1.189, -0.238)
H15: force (-0.657, -0.608, 0.158); at (2.176, 0.525, -0.075)
H16: force (0.118, -0.006, 0.041); at (0.167, -0.978, 1.667)